Dissociation curves, calculated (isolated molecules, molecules kept rigid in the shapes that they have in contact, zero with the same shapes far apart, ±0.4 kJ/mol)

NC(N)=[NH2+] and O=c1cc[nH]c(=O)[nH]1, H···O

| distance (Å) | energy (kJ/mol) |
| --- | --- |
| 1.48 | -82 |
| 1.68 | -105 |
| 1.88 | -110 |
| 2.08 | -107 |
| 2.28 | -100 |
| 2.58 | -87 |
| 2.88 | -74 |
| 3.38 | -56 |
| 3.88 | -43 |
| 4.88 | -27 |
| 5.88 | -18 |
| 7.88 | -10 |

C=C(O)CCF and S, C···S

| distance (Å) | energy (kJ/mol) |
| --- | --- |
| 3.14 | -8 |
| 3.34 | -15 |
| 3.54 | -17 |
| 3.74 | -16 |
| 3.94 | -14 |
| 4.24 | -11 |
| 4.54 | -8 |
| 5.04 | -5 |
| 5.54 | -3 |
| 6.54 | -1 |
| 7.54 | -1 |
| 9.54 | 0 |